Calculated positions (Å), relaxed molecules. Atoms in the order of the SMILES, hydrogens last

## NCC[C@@H](CN)C(F)(F)F

Bonds of each atom but hydrogen, with their lengths:
N1: C2 1.46, H11 1.02, H12 1.01
C2: N1 1.46, C3 1.52, H13 1.09, H14 1.10
C3: C2 1.52, C4 1.53, H15 1.09, H16 1.09
C4: C3 1.53, C5 1.52, C7 1.52, H17 1.10
C5: C4 1.52, N6 1.47, H18 1.10, H19 1.08
N6: C5 1.47, H20 1.01, H21 1.01
C7: C4 1.52, F8 1.34, F9 1.34, F10 1.35
F8: C7 1.34
F9: C7 1.34
F10: C7 1.35

C4 [C@@H]: H17, C5, C7 clockwise seen from C3

Positions:
N1 0.49 2.26 1.01
C2 -0.72 1.44 0.98
C3 -0.81 0.68 -0.33
C4 0.43 -0.17 -0.60
C5 0.76 -1.15 0.52
N6 -0.42 -1.91 0.95
C7 0.31 -0.87 -1.94
F8 0.11 0.00 -2.94
F9 1.41 -1.57 -2.24
F10 -0.72 -1.74 -1.97
H11 0.59 2.71 1.92
H12 0.43 3.01 0.33
H13 -0.67 0.74 1.81
H14 -1.64 2.02 1.11
H15 -1.69 0.04 -0.30
H16 -0.95 1.38 -1.15
H17 1.30 0.49 -0.71
H18 1.60 -1.78 0.20
H19 1.10 -0.56 1.36
H20 -0.71 -2.56 0.23
H21 -0.19 -2.46 1.76

## C[S@@](=O)C/C(O)=C\C1CC1

Bonds of each atom but hydrogen, with their lengths:
C1: S2 1.79, H11 1.09, H12 1.09, H13 1.09
S2: C1 1.79, O3 1.49, C4 1.82
O3: S2 1.49
C4: S2 1.82, C5 1.49, H14 1.09, H15 1.09
C5: C4 1.49, O6 1.36, C7 1.34
O6: C5 1.36, H16 0.98
C7: C5 1.34, C8 1.49, H17 1.08
C8: C7 1.49, C9 1.50, C10 1.51, H18 1.08
C9: C8 1.50, C10 1.50, H19 1.07, H20 1.08
C10: C8 1.51, C9 1.50, H21 1.07, H22 1.08

Double bonds: S2=O3, C5=C7

C5=C7 E: O6 and C8 on opposite sides

Positions:
C1 -1.97 -1.74 -0.70
S2 -1.23 -1.14 -2.22
O3 -2.20 -0.17 -2.81
C4 0.07 -0.11 -1.47
C5 -0.49 0.92 -0.55
O6 -1.36 1.80 -1.11
C7 -0.17 1.03 0.75
C8 0.81 0.17 1.47
C9 1.93 0.82 2.23
C10 2.23 0.03 0.99
H11 -2.28 -0.89 -0.09
H12 -1.24 -2.35 -0.17
H13 -2.83 -2.34 -0.99
H14 0.77 -0.78 -0.96
H15 0.56 0.35 -2.33
H16 -1.80 1.35 -1.86
H17 -0.67 1.81 1.31
H18 0.40 -0.71 1.94
H19 2.00 1.89 2.16
H20 2.21 0.40 3.18
H21 2.72 -0.92 1.10
H22 2.51 0.59 0.11

## Br/N=C/C=C/c1cccs1

Bonds of each atom but hydrogen, with their lengths:
Br1: N2 1.89
N2: Br1 1.89, C3 1.28
C3: N2 1.28, C4 1.45, H11 1.09
C4: C3 1.45, C5 1.35, H12 1.08
C5: C4 1.35, C6 1.44, H13 1.08
C6: C5 1.44, C7 1.38, S10 1.72
C7: C6 1.38, C8 1.41, H14 1.08
C8: C7 1.41, C9 1.37, H15 1.07
C9: C8 1.37, S10 1.71, H16 1.07
S10: C6 1.72, C9 1.71

Double bonds: N2=C3, C4=C5
Aromatic bonds: C6:C7, C6:S10, C7:C8, C8:C9, C9:S10

N2=C3 E: Br1 and C4 on opposite sides
C4=C5 E: C3 and C6 on opposite sides

Positions:
Br1 -3.83 -4.07 -0.63
N2 -3.21 -2.39 -0.03
C3 -1.99 -2.17 -0.35
C4 -1.38 -0.92 0.05
C5 -0.10 -0.64 -0.27
C6 0.61 0.57 0.06
C7 1.92 0.86 -0.27
C8 2.35 2.12 0.20
C9 1.36 2.78 0.88
S10 -0.09 1.87 0.95
H11 -1.38 -2.88 -0.91
H12 -2.00 -0.22 0.60
H13 0.47 -1.37 -0.83
H14 2.54 0.17 -0.83
H15 3.33 2.53 0.04
H16 1.41 3.75 1.34